**Bond lengths and angles of CCO[C@]1(NC(=O)O)[C@H](C)[C@@H]1C(F)(F)F, computed (isolated molecules, atoms numbered as in the SMILES, hydrogens last)**

bond: length (Å)
C1-C2: 1.507
C2-O3: 1.431
O3-C4: 1.381
C4-N5: 1.423
N5-C6: 1.360
C6=O7: 1.207
C6-O8: 1.353
C4-C9: 1.500
C9-C10: 1.506
C9-C11: 1.520
C11-C12: 1.494
C12-F13: 1.330
C12-F14: 1.341
C12-F15: 1.345
C11-C4: 1.500

angle: value (degrees)
C1-C2-O3: 107.3
C2-O3-C4: 113.6
O3-C4-N5: 115.8
O3-C4-C9: 119.4
O3-C4-C11: 115.2
N5-C4-C9: 117.7
N5-C4-C11: 116.4
C9-C4-C11: 60.9
C4-N5-C6: 122.4
N5-C6-O7: 126.4
N5-C6-O8: 110.0
O7-C6-O8: 123.6
C4-C9-C10: 121.2
C4-C9-C11: 59.5